## Conformers (calculated, isolated molecules, atoms numbered as in the SMILES, hydrogens last, from a machine-learned potential, ±0.4 kJ/mol)

### COC/C=C\N(C)Cc1ccco1

conformer: shape | energy above the lowest (kJ/mol)
- 1: C1-O2-C3-C4 -176°; O2-C3-C4-C5 93°; C4-C5-N6-C7 179°; C5-N6-C8-C9 119°; N6-C8-C9-C10 -7° | 0.00
- 2: C1-O2-C3-C4 -179°; O2-C3-C4-C5 96°; C4-C5-N6-C7 170°; C5-N6-C8-C9 147°; N6-C8-C9-C10 108° | 0.42
- 3: C1-O2-C3-C4 -177°; O2-C3-C4-C5 -85°; C4-C5-N6-C7 -3°; C5-N6-C8-C9 83°; N6-C8-C9-C10 -83° | 2.53
- 4: C1-O2-C3-C4 -72°; O2-C3-C4-C5 115°; C4-C5-N6-C7 8°; C5-N6-C8-C9 -82°; N6-C8-C9-C10 -105° | 5.54
- 5: C1-O2-C3-C4 177°; O2-C3-C4-C5 -116°; C4-C5-N6-C7 153°; C5-N6-C8-C9 78°; N6-C8-C9-C10 -25° | 5.54

### CC[C@](N)(CNC(=O)Nc1cccnn1)c1cc(Cl)ccc1C

- 1: C1-C2-C3-N4 -71°; C2-C3-N4-H29 -50°; C2-C3-C5-N6 -179°; C3-C5-N6-C7 96°; C5-N6-C7-O8 19° | 0.00
- 2: C1-C2-C3-N4 58°; C2-C3-N4-H29 42°; C2-C3-C5-N6 -66°; C3-C5-N6-C7 -101°; C5-N6-C7-O8 -26°; hydrogen bond N6-H···N15 1.90 Å | 5.49
- 3: C1-C2-C3-N4 166°; C2-C3-N4-H29 -57°; C2-C3-C5-N6 56°; C3-C5-N6-C7 122°; C5-N6-C7-O8 0°; hydrogen bond N6-H···N15 1.89 Å | 11.40
- 4: C1-C2-C3-N4 68°; C2-C3-N4-H29 -59°; C2-C3-C5-N6 79°; C3-C5-N6-C7 -121°; C5-N6-C7-O8 -3°; hydrogen bond N6-H···N15 1.90 Å | 12.78
- 5: C1-C2-C3-N4 176°; C2-C3-N4-H29 38°; C2-C3-C5-N6 171°; C3-C5-N6-C7 148°; C5-N6-C7-O8 -5°; hydrogen bond N6-H···N15 1.90 Å | 14.78